A distorted molecule: computed positions (Å) and forces (eV/Å, ±0.009); atoms in the order of the SMILES, hydrogens last

COC/C=C/C=C\C=C/O:

Energy above the relaxed shape: 1.131 eV

atom x y z Fx Fy Fz
C1 1.849 -2.018 -2.425 -0.383 2.453 -0.034
O2 2.675 -2.145 -1.358 1.898 -0.838 2.301
C3 2.076 -1.989 -0.018 0.375 2.461 -3.573
C4 1.779 -0.537 0.126 -2.612 1.420 1.149
C5 0.505 -0.066 0.449 3.683 0.175 -1.011
C6 0.234 1.325 0.624 -3.172 0.094 0.943
C7 -1.040 1.843 0.942 4.872 -1.415 -1.701
C8 -2.177 1.102 0.919 -4.135 -1.617 1.393
C9 -3.415 1.582 1.245 2.377 2.785 -0.671
O10 -3.752 2.924 1.417 -0.312 -1.377 0.081
H11 1.048 -2.644 -2.322 -2.565 -1.772 0.227
H12 1.451 -0.982 -2.477 0.183 -0.386 -0.459
H13 2.333 -2.319 -3.317 0.823 0.092 -0.774
H14 1.175 -2.540 0.011 -0.825 -0.974 0.499
H15 2.854 -2.240 0.620 1.086 -1.062 1.293
H16 2.537 0.239 0.013 0.227 -0.581 -0.042
H17 -0.246 -0.771 0.525 -1.545 -1.200 0.274
H18 1.025 2.004 0.570 1.214 0.873 -0.085
H19 -1.082 2.871 1.002 -0.185 2.111 0.356
H20 -2.206 0.016 0.861 0.449 0.211 -0.230
H21 -4.260 1.012 1.290 -1.961 -1.484 0.123
H22 -2.990 3.493 1.405 0.507 0.032 -0.058